# Heats of reaction, computed (gas phase, 298.15 K, from a machine-learned potential, ±0.7 kcal/mol)

reaction	reaction enthalpy (kcal/mol)	Gibbs energy of reaction (kcal/mol)
COc1ccc(N2CC2)cc1 + chlorine, ClCl ⇌ COc1ccc(N2CC2Cl)cc1 + hydrogen chloride, Cl	-29.7	-29.0
COc1ccc(N2CC2)cc1 + chlorine, ClCl ⇌ ClCOc1ccc(N2CC2)cc1 + hydrogen chloride, Cl	-30.6	-29.8
COc1ccc(N2CC2CN)cc1 + chlorine, ClCl ⇌ COc1ccc(N2CC2CN)c(Cl)c1 + hydrogen chloride, Cl	-27.2	-26.6
COc1ccc(N2CC2CN)cc1 + methane, C ⇌ methylamine, CN + COc1ccc(N2CC2C)cc1	5.7	3.6